# Computed electron affinities of radicals (gas phase, 298.15 K, machine-learned potential, ±0.5 kcal/mol)

radical: anion | electron affinity (kcal/mol)
COc1ccc(C[NH])o1: COc1ccc(C[NH-])o1 | 22.1
CCc1ccc(C[NH])o1: CCc1ccc(C[NH-])o1 | 22.2
CN(C)c1ccc([S])o1: CN(C)c1ccc([S-])o1 | 41.0
COc1ccc([S])o1: COc1ccc([S-])o1 | 43.8
CCc1ccc([S])o1: CCc1ccc([S-])o1 | 47.3